Calculated acidities (gas phase, 298.15 K, ±0.02 eV)

CC(=O)C(=O)Cc1ccco1:

ion formed	atom	deprotonation enthalpy (eV)
CC(=O)C(=O)[CH-]c1ccco1	C	14.607
[CH2-]C(=O)C(=O)Cc1ccco1	C	15.267

O=C(O)C1C2C(c3ccc([N+](=O)[O-])cc3)C12:

ion formed	atom	deprotonation enthalpy (eV)
O=C([O-])C1C2C(c3ccc([N+](=O)[O-])cc3)C12	O	14.502
O=C(O)[C-]1C2C(c3ccc([N+](=O)[O-])cc3)C12	C	15.991

CC(=O)NC(O)=CC(=O)CS:

ion formed	atom	deprotonation enthalpy (eV)
CC(=O)NC([O-])=CC(=O)CS	O	14.168
CC(=O)[N-]C(O)=CC(=O)CS	N	14.388
CC(=O)NC(O)=CC(=O)C[S-]	S	14.803
CC(=O)NC(O)=CC(=O)[CH-]S	C	14.920